## Computed reaction enthalpies from bond strengths (isolated molecules, 298.15 K, bond dissociation enthalpies in kcal/mol, from a machine-learned potential, ±0.5 kcal/mol)

CC(C)COC(=O)O + O → CC(C)COO + O=CO; broken O-C in CC(C)COC(=O)O 101.9, O-H in O 118.6; formed O-O in CC(C)COO 43.8, C-H in O=CO 98.4; ΔH 220.5 - 142.2 = 78.3 kcal/mol